Conformers (computed, isolated molecules, atoms numbered as in the SMILES, hydrogens last, from a machine-learned potential, ±0.004 eV)

C=C=CCc1ccc(N)cc1:

conformer  shape                                                 energy above the lowest (eV)
1          C2-C3-C4-C5 119°; C3-C4-C5-C6 121°; C7-C8-N9-H19 27°  0.000
2          C2-C3-C4-C5 116°; C3-C4-C5-C6 -83°; C7-C8-N9-H19 27°  0.006
3          C2-C3-C4-C5 -2°; C3-C4-C5-C6 91°; C7-C8-N9-H19 -156°  0.007

C=C=CCc1ccc([N+](=O)[O-])cc1:

conformer  shape                                                   energy above the lowest (eV)
1          C2-C3-C4-C5 116°; C3-C4-C5-C6 -57°; C7-C8-N9-O10 179°   0.000
2          C2-C3-C4-C5 -116°; C3-C4-C5-C6 71°; C7-C8-N9-O10 -179°  0.002
3          C2-C3-C4-C5 119°; C3-C4-C5-C6 101°; C7-C8-N9-O10 -1°    0.004
4          C2-C3-C4-C5 -118°; C3-C4-C5-C6 84°; C7-C8-N9-O10 -180°  0.006

C=C=CCc1ccco1:

conformer  shape                                energy above the lowest (eV)
1          C2-C3-C4-C5 117°; C3-C4-C5-C6 -13°   0.000
2          C2-C3-C4-C5 -124°; C3-C4-C5-C6 114°  0.008
3          C2-C3-C4-C5 121°; C3-C4-C5-C6 113°   0.010

17
C=C=CCc1ccco1 conformer 1, 0.000 eV
C 2.159 -2.824 -0.874
C 1.070 -2.100 -0.874
C -0.021 -1.381 -0.864
C -0.672 -0.876 0.394
C -0.682 0.612 0.447
C -0.045 1.578 -0.262
C -0.471 2.831 0.292
C -1.330 2.525 1.291
O -1.476 1.175 1.401
H 2.110 -3.903 -0.833
H 3.135 -2.360 -0.919
H -0.486 -1.118 -1.807
H -1.704 -1.231 0.443
H -0.154 -1.278 1.265
H 0.644 1.415 -1.071
H -0.176 3.818 -0.014
H -1.899 3.116 1.984

17
C=C=CCc1ccco1 conformer 2, 0.008 eV
C -0.385 -0.423 3.680
C 0.204 -0.172 2.540
C 0.782 0.088 1.397
C 0.208 1.034 0.369
C 0.020 0.383 -0.954
C -1.069 0.064 -1.696
C -0.579 -0.568 -2.885
C 0.769 -0.587 -2.770
O 1.157 -0.010 -1.598
H -1.093 -1.235 3.773
H -0.176 0.171 4.559
H 1.720 -0.398 1.153
H -0.753 1.413 0.711
H 0.880 1.887 0.253
H -2.093 0.256 -1.428
H -1.153 -0.954 -3.709
H 1.561 -0.950 -3.398

17
C=C=CCc1ccco1 conformer 3, 0.010 eV
C 1.068 -2.634 2.385
C 0.290 -2.013 1.538
C -0.484 -1.375 0.700
C -0.783 0.102 0.803
C -0.378 0.850 -0.416
C -1.075 1.499 -1.383
C -0.107 2.012 -2.307
C 1.100 1.630 -1.829
O 0.958 0.920 -0.677
H 0.666 -3.089 3.280
H 2.132 -2.710 2.210
H -0.933 -1.916 -0.125
H -0.277 0.511 1.678
H -1.854 0.252 0.939
H -2.145 1.603 -1.427
H -0.286 2.583 -3.200
H 2.108 1.775 -2.169

C=C=CCc1cccs1:

conformer  shape                                energy above the lowest (eV)
1          C2-C3-C4-C5 120°; C3-C4-C5-C6 127°   0.000
2          C2-C3-C4-C5 -119°; C3-C4-C5-C6 102°  0.023
3          C2-C3-C4-C5 120°; C3-C4-C5-C6 -92°   0.024
4          C2-C3-C4-C5 -119°; C3-C4-C5-C6 82°   0.026

17
C=C=CCc1cccs1 conformer 1, 0.000 eV
C -2.784 -0.027 -2.611
C -1.915 -0.515 -1.764
C -1.036 -0.988 -0.920
C 0.404 -0.545 -0.885
C 0.791 0.062 0.431
C 1.839 -0.277 1.239
C 1.926 0.528 2.410
C 0.936 1.464 2.467
S -0.103 1.368 1.108
H -2.946 -0.494 -3.573
H -3.364 0.852 -2.367
H -1.349 -1.722 -0.186
H 1.058 -1.402 -1.056
H 0.577 0.162 -1.697
H 2.526 -1.076 0.999
H 2.683 0.413 3.170
H 0.756 2.197 3.235

17
C=C=CCc1cccs1 conformer 2, 0.023 eV
C -2.846 -2.302 0.511
C -1.617 -1.992 0.189
C -0.388 -1.671 -0.118
C 0.496 -0.825 0.768
C 0.935 0.441 0.096
C 0.440 1.703 0.276
C 1.063 2.671 -0.559
C 2.020 2.125 -1.364
S 2.168 0.438 -1.105
H -3.673 -1.667 0.224
H -3.066 -3.205 1.064
H 0.027 -2.008 -1.061
H -0.047 -0.567 1.676
H 1.370 -1.409 1.065
H -0.343 1.925 0.985
H 0.816 3.721 -0.560
H 2.647 2.621 -2.086

17
C=C=CCc1cccs1 conformer 3, 0.024 eV
C -3.144 0.156 1.927
C -2.282 0.551 1.026
C -1.408 0.941 0.136
C 0.054 1.163 0.445
C 0.943 0.281 -0.380
C 1.431 -0.957 -0.064
C 2.200 -1.537 -1.112
C 2.279 -0.728 -2.209
S 1.425 0.736 -1.967
H -3.703 0.870 2.515
H -3.321 -0.896 2.102
H -1.727 1.097 -0.888
H 0.235 0.961 1.500
H 0.306 2.210 0.267
H 1.243 -1.433 0.887
H 2.674 -2.504 -1.052
H 2.796 -0.909 -3.135

17
C=C=CCc1cccs1 conformer 4, 0.026 eV
C 1.780 -3.196 0.171
C 1.136 -2.233 -0.436
C 0.501 -1.256 -1.027
C 0.892 0.196 -0.883
C -0.205 1.012 -0.265
C -0.509 1.149 1.061
C -1.658 1.956 1.288
C -2.211 2.415 0.127
S -1.333 1.871 -1.238
H 2.610 -3.700 -0.305
H 1.492 -3.519 1.162
H -0.366 -1.479 -1.639
H 1.144 0.602 -1.864
H 1.786 0.267 -0.264
H 0.070 0.683 1.844
H -2.053 2.187 2.265
H -3.074 3.046 0.003